**Geometry, calculated (isolated molecules, Å, at the energy minimum)**

CC(C)[C@H]1OC[C@@](Cl)(C(=O)O)[C@@]1(C#N)N(C)C, C11H17ClN2O3:

34
CC(C)[C@H]1OC[C@@](Cl)(C(=O)O)[C@@]1(C#N)N(C)C C11H17ClN2O3
C -0.33 2.78 0.74
C -1.03 1.87 -0.26
C -2.44 2.38 -0.55
C -1.12 0.44 0.26
O -1.80 -0.38 -0.68
C -1.38 -1.73 -0.57
C -0.36 -1.78 0.57
Cl -1.22 -2.12 2.10
C 0.71 -2.85 0.38
O 0.88 -3.46 -0.64
O 1.47 -3.00 1.47
C 0.21 -0.31 0.56
C 0.69 0.07 1.90
N 1.07 0.39 2.95
N 1.25 -0.01 -0.40
C 0.99 -0.26 -1.81
C 2.62 -0.41 -0.06
H -0.82 2.74 1.72
H 0.72 2.50 0.88
H -0.36 3.81 0.39
H -0.46 1.86 -1.18
H -2.39 3.39 -0.95
H -3.03 2.41 0.37
H -2.95 1.75 -1.27
H -1.69 0.46 1.20
H -2.23 -2.38 -0.35
H -0.91 -2.05 -1.50
H 2.13 -3.67 1.26
H -0.02 0.02 -2.08
H 1.69 0.36 -2.39
H 1.16 -1.31 -2.09
H 3.29 0.20 -0.65
H 2.83 -1.46 -0.31
H 2.82 -0.24 0.99

Rotational constants (GHz): 0.620, 0.384, 0.371

CC(=O)O[C@H]1C[C@@H](S)CO1, C6H10O3S:

20
CC(=O)O[C@H]1C[C@@H](S)CO1 C6H10O3S
C 0.86 2.90 0.42
C 0.17 1.92 -0.49
O 0.11 2.02 -1.69
O -0.36 0.90 0.20
C -1.03 -0.10 -0.61
C -0.03 -1.10 -1.15
C 0.20 -2.03 0.05
S 1.77 -1.78 0.93
C -1.04 -1.78 0.94
O -1.85 -0.83 0.24
H 1.15 3.77 -0.14
H 1.74 2.42 0.85
H 0.19 3.17 1.24
H -1.64 0.40 -1.35
H 0.88 -0.63 -1.52
H -0.50 -1.64 -1.97
H 0.25 -3.07 -0.26
H 1.52 -0.51 1.30
H -0.75 -1.37 1.91
H -1.64 -2.67 1.08

Rotational constants (GHz): 1.671, 0.840, 0.690

C/N=C(/CC(C)=O)Cc1ccncc1, C11H14N2O:

28
C/N=C(/CC(C)=O)Cc1ccncc1 C11H14N2O
C -2.18 -2.32 1.95
N -1.24 -2.39 0.84
C -0.65 -1.32 0.48
C 0.35 -1.43 -0.63
C 1.76 -1.09 -0.19
C 2.78 -0.92 -1.28
O 2.05 -0.95 0.98
C -0.86 0.04 1.13
C -0.52 1.20 0.24
C -1.39 1.60 -0.78
C -1.03 2.66 -1.60
N 0.11 3.35 -1.48
C 0.93 2.97 -0.49
C 0.66 1.92 0.38
H -2.52 -3.33 2.18
H -3.06 -1.72 1.69
H -1.73 -1.90 2.84
H 0.09 -0.78 -1.47
H 0.35 -2.45 -1.00
H 3.78 -0.86 -0.86
H 2.56 0.01 -1.82
H 2.71 -1.73 -2.00
H -1.90 0.12 1.44
H -0.25 0.07 2.03
H -2.33 1.09 -0.93
H -1.70 2.98 -2.39
H 1.85 3.53 -0.40
H 1.37 1.66 1.15

Rotational constants (GHz): 0.937, 0.545, 0.406

CC(C)N1CCC(C(=O)O)CC1, C9H17NO2:

29
CC(C)N1CCC(C(=O)O)CC1 C9H17NO2
C -0.75 -0.27 2.85
C 0.58 -0.38 2.11
C 1.22 -1.74 2.35
N 0.51 -0.10 0.67
C -0.45 -0.92 -0.06
C -0.28 -0.73 -1.56
C -0.46 0.75 -1.92
C -0.25 0.97 -3.39
O 0.65 1.59 -3.90
O -1.20 0.36 -4.13
C 0.47 1.61 -1.09
C 0.28 1.31 0.39
H -0.58 -0.36 3.93
H -1.23 0.69 2.67
H -1.43 -1.06 2.56
H 1.26 0.38 2.51
H 1.44 -1.86 3.42
H 2.15 -1.83 1.79
H 0.56 -2.56 2.07
H -1.49 -0.67 0.21
H -0.29 -1.96 0.20
H -1.00 -1.34 -2.10
H 0.73 -1.04 -1.84
H -1.50 1.02 -1.71
H -0.98 0.53 -5.05
H 0.30 2.67 -1.28
H 1.51 1.39 -1.37
H 0.98 1.90 0.99
H -0.74 1.63 0.69

Rotational constants (GHz): 2.336, 0.442, 0.419